**Geometry, computed (isolated molecules, Å, at the energy minimum)**

23
C8H12O2S
O -0.5490 0.9174 -1.5000
C -3.0976 1.7118 0.2973
H 2.6700 -1.3216 1.0517
H -4.0001 1.4833 0.8590
H 0.4138 2.6359 1.0508
C 1.1039 -0.8941 -0.4295
H 4.4455 -1.8384 -0.5609
O 0.7960 0.3529 0.2227
C 2.4947 -1.2628 -0.0156
C -0.0756 1.1502 -0.4167
H -2.8533 0.8776 -0.3550
H -0.6838 3.1796 -0.2499
H -3.2603 2.6091 -0.2955
H 0.2578 -2.9031 -0.5455
C -0.8490 -1.8100 0.8652
C -0.4189 2.3575 0.4103
H 3.2833 -1.4844 -1.9538
H -1.0064 -0.8751 1.3858
H 1.0627 -0.7392 -1.5078
S -1.8007 1.9853 1.5168
H -1.5099 -2.6327 1.0957
C 0.1174 -1.9564 -0.0373
C 3.4595 -1.5426 -0.8878

Structure: C=CC(C=C)OC(=O)CSC

30
C8H19N2P
H 0.9806 0.1194 -1.0004
H -2.6367 0.4244 0.5165
H -0.7069 2.0240 0.4400
C -1.3413 -1.2519 -0.0427
N -0.3798 1.5630 -0.4017
C -2.6781 -1.6449 -1.9946
H 2.8830 -1.0365 1.5371
H 2.1767 3.1249 -0.5061
H 3.2113 -0.6649 -0.1686
H -2.7593 -1.4258 -3.0573
H 0.0728 2.2753 -0.9597
H 2.8990 1.6976 -1.2843
C 2.7755 2.2307 -0.3390
H 4.1666 0.0923 1.1196
H -1.4569 -0.0554 -1.6342
H -3.0881 -1.0508 1.4006
H -2.6336 -2.7280 -1.8779
H 0.6642 -1.3865 0.9094
P 2.0051 1.1684 0.9513
C 3.1703 -0.2509 0.8411
C -2.2617 -0.4974 0.9587
C -1.0218 -0.2531 1.8502
C -0.0987 -0.6467 0.6672
C 0.5806 0.5060 -0.0572
H -3.5908 -1.2905 -1.4982
H -0.8915 0.7466 2.2630
N -1.4587 -1.0547 -1.4643
H 3.7547 2.5575 0.0094
H -0.9534 -0.9660 2.6693
H -1.3833 -2.3263 0.1526

Structure: CN[C@@H]1CC[C@@H]1[C@@H](N)P(C)C

30
C8H19N2P
C 2.6794 -1.3878 2.0264
H 3.1096 -2.2868 1.5646
H 0.7696 -1.5774 1.3718
H -1.8790 -2.0998 0.0815
H -1.1585 2.6688 -1.2067
H 2.4142 -1.6198 3.0558
H 0.6182 -0.2941 -1.8747
H 3.1445 0.6285 -1.2191
H 2.2214 -1.5505 -0.5651
C -3.6118 -0.0285 -0.2787
H -0.8964 -2.1994 -1.2084
C 2.5345 0.6650 -0.3179
N -0.9661 -1.8335 -0.2652
N 1.5100 -0.8862 1.3218
C 1.1772 1.3550 -0.5667
H -0.9026 -0.0178 0.7444
H 3.4541 -0.6224 2.0470
C -2.0170 2.1878 -0.7442
H -4.4734 0.5523 -0.6071
C 0.5612 -0.0424 -0.8114
H 0.7861 1.8013 0.3454
H -3.4421 0.1669 0.7825
H 1.1233 2.0788 -1.3772
H -1.9243 2.2591 0.3412
H -2.9123 2.7258 -1.0554
P -2.1579 0.4416 -1.3051
C -0.8224 -0.3713 -0.2884
H -3.8587 -1.0801 -0.4174
C 1.7839 -0.6656 -0.0848
H 3.1351 1.0324 0.5110

Structure: CN[C@@H]1CC[C@@H]1[C@H](N)P(C)C

30
C8H19N2P
C -1.5366 -0.1808 -2.1588
H -0.8827 -2.2413 -1.4593
C -0.5317 -1.2259 -1.6206
H -2.7956 2.4412 -2.2028
H 0.3734 -1.2575 -2.2273
H 0.2856 -1.1722 2.8299
N -1.5844 1.8828 -0.5239
H -0.0187 1.3219 -1.7473
C -0.8546 0.8506 -1.2199
P 1.6246 -1.8353 0.8934
H 1.7471 0.0771 -0.5360
H -1.5524 0.0161 -3.2283
N 0.9426 0.8461 1.2960
C 0.4445 -2.0968 2.2752
H 0.8534 -2.8578 2.9397
H 1.8545 1.2188 1.5198
H -2.3265 1.4514 0.0139
H -1.0716 -0.5708 0.3834
C 3.0773 -1.2722 1.8698
H -1.3393 3.4045 -1.9258
H -0.5081 -2.4646 1.8957
H -2.7289 3.6000 -0.8613
H -2.5495 -0.3953 -1.8137
C -0.3271 -0.3280 -0.3826
H 3.5208 -2.1307 2.3724
H 3.8311 -0.8521 1.2035
H 2.8005 -0.5322 2.6216
C -2.1510 2.8740 -1.4286
H 0.3688 1.6135 0.9604
C 1.0345 -0.1846 0.2616

Structure: CN[C@@H]1CC[C@H]1[C@@H](N)P(C)C

34
C15H18O
H 2.0587 4.8997 -1.6472
C 0.9503 4.0476 -3.2771
H -0.8485 -4.0160 4.3085
C 0.9985 -1.4279 1.6154
H 1.3180 4.7561 -4.0057
O 0.0124 -0.7051 0.9124
H 1.6314 -1.9918 0.9201
H -0.0947 -2.4488 -0.8576
H -3.5682 -3.0185 3.3027
H -0.2784 2.9894 -4.6834
H 1.4698 0.5971 0.2680
H 1.2095 3.2885 0.0156
H -0.6978 1.6996 0.5767
H -1.3986 0.7247 -0.7145
C -0.0096 2.2151 -1.3863
C 1.3662 4.1275 -1.9522
H 1.6560 -0.7300 2.1517
H 1.4683 -0.1191 -2.0926
H -3.2508 -4.2839 4.6124
C -1.5401 -3.4325 3.7103
C 0.4900 -1.9032 -1.5860
C -0.9597 -2.5098 2.7495
H -1.6362 -1.9159 2.1476
C 0.5533 0.1164 -0.1028
C -0.4208 2.1463 -2.7166
H -1.1159 1.3726 -3.0160
C 0.3600 -2.3632 2.5845
C -0.4831 1.2096 -0.3736
C 0.8882 3.2174 -1.0163
C -2.8575 -3.5885 3.8863
C 0.0535 3.0553 -3.6566
C 0.8872 -0.6548 -1.3511
H 0.7424 -2.4015 -2.5105
H 1.0461 -2.9525 3.1842

Structure: C=C/C=C/CO[C@@H](C=C)Cc1ccccc1

34
C15H18O
H -2.5705 -4.0233 1.7329
C 0.4392 -2.5131 2.0797
H -3.0445 2.4231 -1.3275
H 0.4609 2.4318 -3.0133
C 2.2125 2.4039 -0.2607
H -0.2330 0.9782 0.1290
H 4.4675 -0.0765 0.5099
H 1.0793 0.9735 -2.2497
C 2.9367 1.1420 -0.2924
C -2.3424 0.9200 -0.0365
C 3.9483 0.8698 0.5415
H -0.5898 -4.0167 3.2185
H 1.3086 -2.5048 2.7224
C -0.7685 -0.7370 -1.0523
H 2.5674 3.1239 0.4687
C -0.6267 -3.3624 2.3590
C -0.9825 0.7272 -0.6326
H -2.5656 0.2809 0.8096
H -4.2193 1.8563 -0.0086
C -1.7381 -3.3657 1.5243
H 0.6993 3.7094 -0.8687
C -0.7194 -1.6703 0.1259
H 4.2757 1.5959 1.2737
C 0.3915 -1.6747 0.9722
H 1.2268 -1.0168 0.7630
H -1.5719 -1.0171 -1.7342
C -3.2522 1.7821 -0.4841
C 1.1615 2.7421 -1.0246
C 0.5124 1.8893 -2.0702
H 2.6376 0.3924 -1.0141
C -1.7824 -2.5235 0.4175
H -2.6505 -2.5276 -0.2294
O -0.8385 1.5933 -1.7443
H 0.1707 -0.8055 -1.6045

Structure: C=C/C=C\CO[C@@H](C=C)Cc1ccccc1